Computed bond dissociation enthalpy by substituent (isolated molecules, 298.15 K, machine-learned potential, ±3 kJ/mol):

substituent: molecule; product; bond dissociation enthalpy (kJ/mol)
isopropyl: CC(C)c1ccc2ccc([N+](=O)[O-])nc2c1; CC(C)c1ccc2[c]cc([N+](=O)[O-])nc2c1 + [H]; 474
aminomethyl: NCc1ccc2ccc([N+](=O)[O-])nc2c1; NCc1ccc2[c]cc([N+](=O)[O-])nc2c1 + [H]; 474
trifluoromethyl: O=[N+]([O-])c1ccc2ccc(C(F)(F)F)cc2n1; O=[N+]([O-])c1c[c]c2ccc(C(F)(F)F)cc2n1 + [H]; 476
methylthio: CSc1ccc2ccc([N+](=O)[O-])nc2c1; CSc1ccc2[c]cc([N+](=O)[O-])nc2c1 + [H]; 474
cyano: N#Cc1ccc2ccc([N+](=O)[O-])nc2c1; N#Cc1ccc2[c]cc([N+](=O)[O-])nc2c1 + [H]; 476
vinyl: C=Cc1ccc2ccc([N+](=O)[O-])nc2c1; C=Cc1ccc2[c]cc([N+](=O)[O-])nc2c1 + [H]; 474
carboxy: O=C(O)c1ccc2ccc([N+](=O)[O-])nc2c1; O=C(O)c1ccc2[c]cc([N+](=O)[O-])nc2c1 + [H]; 475
methyl: Cc1ccc2ccc([N+](=O)[O-])nc2c1; Cc1ccc2[c]cc([N+](=O)[O-])nc2c1 + [H]; 474
carbamoyl: NC(=O)c1ccc2ccc([N+](=O)[O-])nc2c1; NC(=O)c1ccc2[c]cc([N+](=O)[O-])nc2c1 + [H]; 475
hydroxy: O=[N+]([O-])c1ccc2ccc(O)cc2n1; O=[N+]([O-])c1c[c]c2ccc(O)cc2n1 + [H]; 474
methylsulfonyl: CS(=O)(=O)c1ccc2ccc([N+](=O)[O-])nc2c1; CS(=O)(=O)c1ccc2[c]cc([N+](=O)[O-])nc2c1 + [H]; 476
acetyl: CC(=O)c1ccc2ccc([N+](=O)[O-])nc2c1; CC(=O)c1ccc2[c]cc([N+](=O)[O-])nc2c1 + [H]; 475